Relaxed molecules: computed positions (Å); atoms in no particular order

25
C10H11ClN2O
H 4.192 -0.644 -0.445
C -0.419 -0.302 0.046
H -0.223 -0.909 2.093
H 0.817 -2.034 0.252
C 1.875 -1.040 -2.167
H -3.638 3.049 0.884
N -3.455 2.245 1.460
C -0.750 -0.267 1.398
H 2.023 0.584 -0.670
C 2.066 -0.502 -0.735
C -2.420 1.430 0.998
C -1.107 0.539 -0.826
O 2.525 -1.030 -3.179
H -0.870 0.526 -1.882
H -1.982 0.596 2.927
C 0.698 -1.184 -0.422
H 3.309 -2.141 -0.099
N 0.667 -1.582 -1.835
H -3.381 2.498 2.431
C -2.097 1.392 -0.360
H 0.020 -2.142 -2.363
H -2.629 2.031 -1.053
Cl 3.238 -0.643 1.705
C 3.275 -1.057 -0.035
C -1.735 0.586 1.874

Bonds of each atom but hydrogen, with their lengths:
C2: C8 1.392, C12 1.393, C16 1.498
C5: C10 1.542, O13 1.203, N18 1.365
N7: H6 1.006, C11 1.396, H19 1.006
C8: C2 1.392, H3 1.083, C25 1.387
C10: C5 1.542, H9 1.089, C16 1.560, C24 1.503
C11: N7 1.396, C20 1.396, C25 1.396
C12: C2 1.393, H14 1.082, C20 1.387
O13: C5 1.203
C16: C2 1.498, H4 1.091, C10 1.560, N18 1.468
N18: C5 1.365, C16 1.468, H21 1.005
C20: C11 1.396, C12 1.387, H22 1.082
Cl23: C24 1.789
C24: H1 1.086, C10 1.503, H17 1.086, Cl23 1.789
C25: C8 1.387, C11 1.396, H15 1.082

Double bond: C5=O13
Aromatic bonds: C2:C8, C2:C12, C8:C25, C11:C20, C11:C25, C12:C20

SMILES: Nc1ccc([C@H]2NC(=O)[C@@H]2CCl)cc1

Atoms in the order of the SMILES: N7, C11, C25, C8, C2, C16, N18, C5, O13, C10, C24, Cl23, C12, C20

18
C8H9Cl
H -2.877 1.643 -1.138
H -2.973 -0.184 -1.130
Cl -1.117 2.075 1.134
C -1.385 0.648 0.151
C 0.678 -1.304 -1.215
H 3.241 0.359 2.210
C -0.896 0.634 -1.258
H -0.664 -0.944 -2.775
C 1.260 -0.934 0.031
H -0.462 1.566 -1.600
H 2.464 -0.998 3.026
C 1.738 -0.594 1.089
H -1.295 -0.256 0.731
H 1.608 0.537 2.852
C -2.379 0.702 -0.962
C -0.296 -0.602 -1.816
C 2.292 -0.152 2.363
H 1.062 -2.195 -1.695

Bonds of each atom but hydrogen, with their lengths:
Cl3: C4 1.753
C4: Cl3 1.753, C7 1.492, H13 1.078, C15 1.493
C5: C9 1.424, C16 1.343, H18 1.082
C7: C4 1.492, H10 1.083, C15 1.514, C16 1.483
C9: C5 1.424, C12 1.210
C12: C9 1.210, C17 1.458
C15: H1 1.079, H2 1.080, C4 1.493, C7 1.514
C16: C5 1.343, C7 1.483, H8 1.083
C17: H6 1.089, H11 1.089, C12 1.458, H14 1.087

Double bond: C5=C16
Triple bond: C9#C12

C5=C16 Z: C9 and C7 on the same side

SMILES: CC#C/C=C\[C@H]1C[C@@H]1Cl

Atoms in the order of the SMILES: C17, C12, C9, C5, C16, C7, C15, C4, Cl3